## Enthalpies of isomers of C13H17BrN2O2 (computed, isolated molecules, 298.15 K, from a machine-learned potential, ±0.3 kcal/mol)

isomer: ΔH relative to the lowest isomer listed (kcal/mol)
C[C@H](c1cccc(/C=N/O)c1)N1CC[C@@H](O)[C@@H]1Br: 1.0
C[C@H](c1cccc(/C=N/O)c1)N1CC[C@H](O)[C@H]1Br: 0.5
C[C@H](c1cccc(/C=N/O)c1)N1CC[C@H](O)[C@@H]1Br: 0.2
C[C@H](c1cccc(/C=N/O)c1)N1CC[C@@H](O)[C@H]1Br: 0.0